## Geometry, calculated (isolated molecules, Å, at the energy minimum)

### C=CCN/C=C\C(=C)C, C8H13N

Rotational constants (GHz): 2.894, 0.867, 0.803

22
C=CCN/C=C\C(=C)C C8H13N
C 1.7617 0.4453 -1.8517
C 1.3169 1.6956 -1.9555
C 0.2780 2.3163 -1.0616
N -0.2633 1.4526 -0.0339
C -1.1572 0.4744 -0.4188
C -1.3907 -0.7068 0.1881
C -0.6782 -1.2472 1.3453
C -0.1924 -0.4967 2.3485
C -0.5144 -2.7420 1.3551
H 1.3782 -0.2316 -1.1005
H 2.5162 0.0673 -2.5257
H 1.7158 2.3452 -2.7275
H 0.7010 3.2014 -0.5822
H -0.5558 2.6741 -1.6703
H 0.4145 1.1406 0.6472
H -1.7223 0.7290 -1.3071
H -2.1318 -1.3455 -0.2738
H -0.3752 0.5668 2.4093
H 0.3417 -0.9554 3.1691
H 0.0525 -3.0745 0.4847
H -1.4896 -3.2288 1.3060
H -0.0057 -3.0798 2.2552

### C=CCN/C=C/C(=O)O, C6H9NO2

Rotational constants (GHz): 6.026, 0.557, 0.521

18
C=CCN/C=C/C(=O)O C6H9NO2
C 1.7306 2.9059 1.3136
C 1.7986 1.6017 1.0559
C 0.6054 0.7631 0.7287
N 0.7366 0.2058 -0.6021
C -0.1343 -0.7103 -1.0858
C -1.1167 -1.3282 -0.3946
C -1.9133 -2.3289 -1.0875
O -1.7919 -2.6855 -2.2387
O -2.8661 -2.8588 -0.2804
H 0.7837 3.4293 1.3010
H 2.6141 3.4795 1.5515
H 2.7554 1.0924 1.0696
H -0.3114 1.3544 0.8210
H 0.5308 -0.0698 1.4320
H 1.2542 0.7473 -1.2699
H 0.0008 -0.9759 -2.1266
H -1.3433 -1.1191 0.6381
H -3.3334 -3.5028 -0.8257

### C=CCN/C=C\C(=O)O, C6H9NO2

Rotational constants (GHz): 3.664, 0.807, 0.769

18
C=CCN/C=C\C(=O)O C6H9NO2
C 0.3040 -0.5772 -2.3652
C -0.2585 -1.6604 -1.8353
C -0.7142 -1.7760 -0.4064
N -0.5675 -0.5679 0.3642
C 0.5645 -0.2698 1.0223
C 0.8791 0.9364 1.5710
C -0.0028 2.0633 1.4257
O -1.0722 2.0644 0.8310
O 0.4585 3.1877 2.0182
H 0.4702 0.3170 -1.7802
H 0.6089 -0.5621 -3.4009
H -0.4159 -2.5421 -2.4464
H -1.7615 -2.0818 -0.3824
H -0.1536 -2.5707 0.0918
H -1.1910 0.2142 0.2051
H 1.2635 -1.0921 1.1212
H 1.7997 1.0554 2.1153
H -0.2112 3.8616 1.8512

### C=CCN/C=C/C1CC1, C8H13N

Rotational constants (GHz): 5.785, 0.559, 0.542

22
C=CCN/C=C/C1CC1 C8H13N
C -2.4956 -1.0436 -3.2958
C -1.9315 0.0418 -2.7700
C -0.8203 -0.0028 -1.7718
N -1.2258 0.6543 -0.5454
C -0.3296 0.6955 0.5143
C 0.9734 0.3833 0.4735
C 1.8786 0.5441 1.6373
C 1.3787 0.3439 3.0387
C 2.3110 -0.6655 2.4247
H -3.2946 -0.9693 -4.0189
H -2.1640 -2.0357 -3.0186
H -2.2810 1.0278 -3.0538
H -0.5077 -1.0408 -1.5999
H 0.0475 0.5346 -2.1626
H -2.1672 0.4287 -0.2678
H -0.7630 1.0640 1.4359
H 1.4194 0.0194 -0.4444
H 2.6433 1.3037 1.5278
H 0.3488 0.0481 3.1681
H 1.7667 0.9878 3.8127
H 1.8852 -1.6132 2.1308
H 3.3277 -0.7062 2.7850

### C=CCN/C=C\C1CC1, C8H13N

Rotational constants (GHz): 3.105, 0.893, 0.798

22
C=CCN/C=C\C1CC1 C8H13N
C -2.3246 -1.0701 0.3663
C -2.4589 -0.2891 1.4356
C -1.4184 0.6752 1.9375
N -0.2137 0.7900 1.1496
C 0.7069 -0.2425 1.1637
C 1.6535 -0.4349 0.2320
C 1.7982 0.4542 -0.9470
C 0.7475 0.4495 -2.0384
C 2.1117 -0.1286 -2.2918
H -3.1164 -1.7389 0.0629
H -1.4163 -1.0681 -0.2198
H -3.3759 -0.3258 2.0145
H -1.8668 1.6668 2.0239
H -1.1303 0.3919 2.9532
H -0.3338 1.2181 0.2442
H 0.6425 -0.8898 2.0294
H 2.3641 -1.2360 0.3784
H 2.2366 1.4267 -0.7514
H 0.4992 1.3858 -2.5157
H -0.0721 -0.2459 -1.9339
H 2.7788 0.4154 -2.9424
H 2.1882 -1.2041 -2.3509

### C=CCN/C=C/[C@H]1CO1, C7H11NO

Rotational constants (GHz): 7.477, 0.549, 0.539

20
C=CCN/C=C/[C@H]1CO1 C7H11NO
C 1.8980 -1.8669 3.0059
C 1.9841 -1.4303 1.7509
C 1.0188 -0.4644 1.1439
N 0.3696 -1.0622 -0.0050
C -0.5741 -0.3273 -0.6988
C -0.8089 0.9868 -0.5720
C -1.7833 1.6855 -1.4383
C -1.5634 1.8834 -2.8765
O -2.4780 0.8914 -2.4004
H 1.1052 -1.5299 3.6609
H 2.6169 -2.5635 3.4115
H 2.7798 -1.7827 1.1050
H 1.5542 0.4230 0.7964
H 0.2934 -0.1317 1.8973
H 0.1181 -2.0277 0.1290
H -1.1362 -0.8907 -1.4321
H -0.2948 1.5906 0.1636
H -2.4191 2.4112 -0.9411
H -0.6545 1.4875 -3.3117
H -2.0256 2.7180 -3.3884